**Bond strengths, calculated (gas phase, 298.15 K, machine-learned potential, ±2 kJ/mol)**

CON=CC1CCCC1:

bond: radicals formed | bond dissociation enthalpy (kJ/mol)
C-O: methyl radical, [CH3] + [O]N=CC1CCCC1 | 265.1
N-O: methoxy radical, C[O] + [N]=CC1CCCC1 | 224.3
C-C: [CH]=NOC + [CH]1CCCC1 | 393.3
C-H: [CH2]ON=CC1CCCC1 + hydrogen atom, [H] | 407.1
C-H: CON=[C]C1CCCC1 + hydrogen atom, [H] | 436.2
C-H: CON=C[C]1CCCC1 + hydrogen atom, [H] | 346.3
C-H: CON=CC1[CH]CCC1 + hydrogen atom, [H] | 407.1
C-H: CON=CC1C[CH]CC1 + hydrogen atom, [H] | 402.8

CC(=O)CC(=O)Nc1cccc(CO)c1:

C-C: methyl radical, [CH3] + O=[C]CC(=O)Nc1cccc(CO)c1 | 362.7
C-C: acetyl radical, C[C]=O + [CH2]C(=O)Nc1cccc(CO)c1 | 338.6
C-C: [CH2]C(C)=O + O=[C]Nc1cccc(CO)c1 | 347.5
C-N: CC(=O)C[C]=O + [NH]c1cccc(CO)c1 | 361.7
C-N: CC(=O)CC([NH])=O + OCc1c[c]ccc1 | 472.0
C-C: CC(=O)CC(=O)Nc1c[c]ccc1 + [CH2]O | 415.0
C-O: [CH2]c1cccc(NC(=O)CC(C)=O)c1 + hydroxyl radical, [OH] | 341.4
C-H: [CH2]C(=O)CC(=O)Nc1cccc(CO)c1 + hydrogen atom, [H] | 402.4
C-H: CC(=O)[CH]C(=O)Nc1cccc(CO)c1 + hydrogen atom, [H] | 377.9
N-H: CC(=O)CC(=O)[N]c1cccc(CO)c1 + hydrogen atom, [H] | 417.0
C-H: CC(=O)CC(=O)Nc1[c]ccc(CO)c1 + hydrogen atom, [H] | 475.7
C-H: CC(=O)CC(=O)Nc1c[c]cc(CO)c1 + hydrogen atom, [H] | 471.3
C-H: CC(=O)CC(=O)Nc1cc[c]c(CO)c1 + hydrogen atom, [H] | 474.4
C-H: CC(=O)CC(=O)Nc1cccc([CH]O)c1 + hydrogen atom, [H] | 348.8
O-H: CC(=O)CC(=O)Nc1cccc(C[O])c1 + hydrogen atom, [H] | 437.8
C-H: CC(=O)CC(=O)Nc1[c]c(CO)ccc1 + hydrogen atom, [H] | 473.5